## Bond lengths and angles, calculated (isolated molecules, atoms numbered as in the SMILES, hydrogens last)

### Cc1c(C(=O)N[C@@H]2CNCCCN2)ncc(/C=N/O)c1O

bond     length (Å)
C1-C2    1.502
C2:C3    1.395
C3-C4    1.510
C4=O5    1.224
C4-N6    1.350
N6-C7    1.441
C7-C8    1.521
C8-N9    1.453
N9-C10   1.463
C10-C11  1.526
C11-C12  1.524
C12-N13  1.467
C3:N14   1.346
N14:C15  1.320
C15:C16  1.395
C16-C17  1.452
C17=N18  1.281
N18-O19  1.391
C16:C20  1.403
C20-O21  1.339
C20:C2   1.406
N13-C7   1.463

angle      value (degrees)
C1-C2-C3   124.8
C1-C2-C20  118.9
C3-C2-C20  116.3
C2-C3-C4   121.5
C2-C3-N14  124.4
C4-C3-N14  114.2
C3-C4-O5   122.9
C3-C4-N6   113.9
O5-C4-N6   123.2
C4-N6-C7   121.2
N6-C7-C8   107.6
N6-C7-N13  109.9
C8-C7-N13  112.1
C7-C8-N9   112.6

### Cc1c(C(=O)N[C@@H]2CNCCCN2)ncc(/C=N\O)c1O

bond     length (Å)
C1-C2    1.502
C2:C3    1.392
C3-C4    1.510
C4=O5    1.226
C4-N6    1.346
N6-C7    1.456
C7-C8    1.527
C8-N9    1.458
N9-C10   1.461
C10-C11  1.529
C11-C12  1.526
C12-N13  1.462
C3:N14   1.347
N14:C15  1.318
C15:C16  1.400
C16-C17  1.468
C17=N18  1.280
N18-O19  1.411
C16:C20  1.402
C20-O21  1.341
C20:C2   1.409
N13-C7   1.448

angle      value (degrees)
C1-C2-C3   124.5
C1-C2-C20  118.6
C3-C2-C20  117.0
C2-C3-C4   121.8
C2-C3-N14  124.0
C4-C3-N14  114.2
C3-C4-O5   122.5
C3-C4-N6   114.1
O5-C4-N6   123.4
C4-N6-C7   120.4
N6-C7-C8   107.0
N6-C7-N13  114.2
C8-C7-N13  112.3
C7-C8-N9   110.7

### CC(=O)Nc1cccc2cc(N)[nH]c12

bond     length (Å)
C1-C2    1.509
C2=O3    1.224
C2-N4    1.357
N4-C5    1.418
C5:C6    1.393
C6:C7    1.397
C7:C8    1.385
C8:C9    1.397
C9:C10   1.432
C10:C11  1.370
C11-N12  1.390
C11:N13  1.371
N13:C14  1.377
C14:C5   1.394
C14:C9   1.417

angle       value (degrees)
C1-C2-O3    120.7
C1-C2-N4    114.9
O3-C2-N4    124.5
C2-N4-C5    130.0
N4-C5-C6    117.1
N4-C5-C14   125.2
C6-C5-C14   117.6
C5-C6-C7    121.5
C6-C7-C8    121.1
C7-C8-C9    118.6
C8-C9-C10   133.4
C8-C9-C14   119.9
C10-C9-C14  106.7
C9-C10-C11  106.6

### C[C@@H](/N=C/c1nc2cccnc2c2snnc12)[C@@H]1CNCC[C@@H]1F

bond     length (Å)
C1-C2    1.523
C2-N3    1.454
N3=C4    1.267
C4-C5    1.476
C5:N6    1.310
N6:C7    1.372
C7:C8    1.408
C8:C9    1.372
C9:C10   1.409
C10:N11  1.319
N11:C12  1.351
C12:C13  1.420
C13:S14  1.690
S14:N15  1.715
N15:N16  1.272
N16:C17  1.380
C2-C18   1.535
C18-C19  1.530
C19-N20  1.459
N20-C21  1.461
C21-C22  1.528
C22-C23  1.516
C23-F24  1.406
C17:C5   1.433
C23-C18  1.522
C12:C7   1.411
C17:C13  1.388

angle      value (degrees)
C1-C2-N3   108.3
C1-C2-C18  115.7
N3-C2-C18  107.2
C2-N3-C4   117.8
N3-C4-C5   121.3
C4-C5-N6   115.5
C4-C5-C17  123.1
N6-C5-C17  121.4
C5-N6-C7   119.4
N6-C7-C8   118.8
N6-C7-C12  123.9
C8-C7-C12  117.2
C7-C8-C9   118.8
C8-C9-C10  119.2

### CC(=O)[C@@H]1C[C@@H](NN)[C@](O)(O[C@@](C#N)(CO)[C@H]2COC[C@@H](C)C2)C1

bond     length (Å)
C1-C2    1.507
C2=O3    1.212
C2-C4    1.516
C4-C5    1.543
C5-C6    1.532
C6-N7    1.451
N7-N8    1.430
C6-C9    1.534
C9-O10   1.392
C9-O11   1.430
O11-C12  1.415
C12-C13  1.483
C13#N14  1.157
C12-C15  1.548
C15-O16  1.410
C12-C17  1.540
C17-C18  1.527
C18-O19  1.414
O19-C20  1.415
C20-C21  1.519
C21-C22  1.520
C21-C23  1.527
C9-C24   1.518
C24-C4   1.551
C23-C17  1.527

angle      value (degrees)
C1-C2-O3   121.8
C1-C2-C4   115.9
O3-C2-C4   122.3
C2-C4-C5   113.8
C2-C4-C24  109.5
C5-C4-C24  106.1
C4-C5-C6   105.3
C5-C6-N7   119.0
C5-C6-C9   103.1
N7-C6-C9   112.8
C6-N7-N8   112.0
C6-C9-O10  112.3
C6-C9-O11  110.7
C6-C9-C24  102.6

### CC(=O)[C@@H]1C[C@H](NN)[C@@](O)(O[C@@](C#N)(CO)[C@@H]2COC[C@@H](C)C2)C1

bond     length (Å)
C1-C2    1.501
C2=O3    1.217
C2-C4    1.513
C4-C5    1.563
C5-C6    1.528
C6-N7    1.447
N7-N8    1.451
C6-C9    1.541
C9-O10   1.401
C9-O11   1.412
O11-C12  1.420
C12-C13  1.482
C13#N14  1.157
C12-C15  1.553
C15-O16  1.402
C12-C17  1.547
C17-C18  1.531
C18-O19  1.414
O19-C20  1.416
C20-C21  1.520
C21-C22  1.520
C21-C23  1.526
C9-C24   1.524
C24-C4   1.537
C23-C17  1.534

angle      value (degrees)
C1-C2-O3   121.7
C1-C2-C4   116.9
O3-C2-C4   121.4
C2-C4-C5   108.1
C2-C4-C24  112.4
C5-C4-C24  105.8
C4-C5-C6   105.6
C5-C6-N7   111.4
C5-C6-C9   102.6
N7-C6-C9   115.2
C6-N7-N8   112.3
C6-C9-O10  108.9
C6-C9-O11  107.0
C6-C9-C24  102.9